**Reaction energies (computed, isolated molecules, 298.15 K, ±0.4 to 1.2 kcal/mol)**

reaction	type	heat of reaction (kcal/mol)
COc1ccc(CN(C)C=CC(N)=O)cc1 + C → CN(C)C=CC(N)=O + COc1ccc(C)cc1	exchange of groups with methane	5.1
COc1ccc(CN(C)C=CC(N)=O)cc1 + Cl → COc1ccc(CN(C)CC(Cl)C(N)=O)cc1	addition of hydrogen chloride to the C=C bond	-3.2
COc1ccc(CN(C)C=CC(N)=O)cc1 + ClCl → COc1ccc(C(Cl)N(C)C=CC(N)=O)cc1 + Cl	chlorination of a saturated carbon	-31.6
COc1ccc(CN(C)C=CC(N)=O)cc1 + Cl → COc1ccc(CN(C)C(Cl)CC(N)=O)cc1	addition of hydrogen chloride to the C=C bond	-10.8
C#Cc1ncccc1N(C)C + ClCl → C#Cc1nc(Cl)ccc1N(C)C + Cl	chlorination of the aromatic ring	-30.3
C#Cc1ncccc1N(C)C + O[N+](=O)[O-] → C#Cc1ncc([N+](=O)[O-])cc1N(C)C + O	nitration of the aromatic ring with nitric acid	-28.8
C#Cc1ncccc1N(C)C + O[N+](=O)[O-] → C#Cc1nc([N+](=O)[O-])ccc1N(C)C + O	nitration of the aromatic ring with nitric acid	-29.4
C#Cc1ncccc1N(C)C + [H][H] → C=Cc1ncccc1N(C)C	hydrogenation of the C#C bond to C=C	-43.4
CC1CCSC1NC(=O)c1ccccc1S(C)(=O)=O + O[N+](=O)[O-] → CC1CCSC1NC(=O)c1ccc([N+](=O)[O-])cc1S(C)(=O)=O + O	nitration of the aromatic ring with nitric acid	-27.6
CC1CCSC1NC(=O)c1ccccc1S(C)(=O)=O + ClCl → CC1(Cl)CCSC1NC(=O)c1ccccc1S(C)(=O)=O + Cl	chlorination of a saturated carbon	-30.8
CC1CCSC1NC(=O)c1ccccc1S(C)(=O)=O + OO → CC1CCS(=O)C1NC(=O)c1ccccc1S(C)(=O)=O + O	oxidation of the sulfur atom with hydrogen peroxide	-51.1
CC1CCSC1NC(=O)c1ccccc1S(C)(=O)=O + ClCl → CC1CCSC1NC(=O)c1c(Cl)cccc1S(C)(=O)=O + Cl	chlorination of the aromatic ring	-25.9
CC(C)c1cc(Br)c(Br)c(Cl)n1 + ClCl → CC(CCl)c1cc(Br)c(Br)c(Cl)n1 + Cl	chlorination of a saturated carbon	-28.8
CC(C)c1cc(Br)c(Br)c(Cl)n1 + C → CC + CCc1cc(Br)c(Br)c(Cl)n1	exchange of groups with methane	4.5
CC(C)c1cc(Br)c(Br)c(Cl)n1 + ClCl → CC(C)c1nc(Cl)c(Br)c(Br)c1Cl + Cl	chlorination of the aromatic ring	-25.1
O=S(=O)(O)OCC(F)F + ClCl → O=S(=O)(O)OCC(F)(F)Cl + Cl	chlorination of a saturated carbon	-28.2
O=S(=O)(O)OCC(F)F + C → CCOS(=O)(=O)O + FCF	exchange of groups with methane	3.5
O=S(=O)(O)OCC(F)F + ClCl → O=S(=O)(O)OC(Cl)C(F)F + Cl	chlorination of a saturated carbon	-25.0
O=S(=O)(O)OCC(F)F + O → O=S(=O)(O)O + OCC(F)F	hydrolysis of the sulfonate or sulfate	1.4
O=C(O)CN1CCCO1 + ClCl → O=C(O)C(Cl)N1CCCO1 + Cl	chlorination of a saturated carbon	-27.6
O=C(O)CN1CCCO1 + CN → CNC(=O)CN1CCCO1 + O	condensation of the acid with methylamine	-9.3
O=C(O)CN1CCCO1 + C → CCN1CCCO1 + O=CO	exchange of groups with methane	7.2
O=C(O)CN1CCCO1 + ClCl → O=C(O)CN1OCCC1Cl + Cl	chlorination of a saturated carbon	-32.3
C=Cc1cc(C)c(C2CC2)o1 + Cl → Cc1cc(C(C)Cl)oc1C1CC1	addition of hydrogen chloride to the C=C bond	-12.4
C=Cc1cc(C)c(C2CC2)o1 + BrBr → Cc1cc(C(Br)CBr)oc1C1CC1	addition of bromine to the C=C bond	-25.3
C=Cc1cc(C)c(C2CC2)o1 + Cl → Cc1cc(CCCl)oc1C1CC1	addition of hydrogen chloride to the C=C bond	-11.5
C=Cc1cc(C)c(C2CC2)o1 + O → Cc1cc(C(C)O)oc1C1CC1	addition of water to the C=C bond	-8.0
CCOC(OC(F)(F)F)(B(O)O)C(=O)c1sncc1C(N)=O + ClCl → CCOC(OC(F)(F)F)(B(O)O)C(=O)c1snc(Cl)c1C(N)=O + Cl	chlorination of the aromatic ring	-27.6
CCOC(OC(F)(F)F)(B(O)O)C(=O)c1sncc1C(N)=O + O → CCOC(OC(F)(F)F)(B(O)O)C(=O)c1sncc1C(=O)O + N	hydrolysis of the C(=O)-N bond	6.6
CCOC(OC(F)(F)F)(B(O)O)C(=O)c1sncc1C(N)=O + ClCl → CC(Cl)OC(OC(F)(F)F)(B(O)O)C(=O)c1sncc1C(N)=O + Cl	chlorination of a saturated carbon	-24.1
CCOC(OC(F)(F)F)(B(O)O)C(=O)c1sncc1C(N)=O + C → CC + COC(OC(F)(F)F)(B(O)O)C(=O)c1sncc1C(N)=O	exchange of groups with methane	13.6
N#CC=CC=C=O + [H][H] → N#CCCC=C=O	hydrogenation of the C=C bond	-22.5
N#CC=CC=C=O + C=CC=C → N#CC1CC=CCC1C=C=O	Diels-Alder reaction with 1,3-butadiene	-33.7
N#CC=CC=C=O + C → C=CC#N + CC=C=O	exchange of groups with methane	11.4
N#CC=CC=C=O + O → N#CC(O)CC=C=O	addition of water to the C=C bond	0.3
O=P(O)(O)CC1CCC1 + ClCl → O=P(O)(O)C(Cl)C1CCC1 + Cl	chlorination of a saturated carbon	-26.2
O=P(O)(O)CC1CCC1 + C → CC1CCC1 + CP(=O)(O)O	exchange of groups with methane	1.7
O=P(O)(O)CC1CCC1 + ClCl → O=P(O)(O)CC1CCC1Cl + Cl	chlorination of a saturated carbon	-31.5
O=P(O)(O)CC1CCC1 + [H][H] → CCC(C)CP(=O)(O)O	opening of the four-membered ring with hydrogen	-34.6
OCCNCCl + O → OCCNCO + Cl	exchange of chlorine for hydroxyl	5.4
OCCNCCl → O=CCNCCl + [H][H]	loss of hydrogen from the alcohol	18.5
OCCNCCl + C → CCNCCl + CO	exchange of groups with methane	6.5
OCCNCCl → C=CNCCl + O	loss of water	6.6
CN(C)c1ccc(S(C)(=O)=O)nn1 + ClCl → CN(CCl)c1ccc(S(C)(=O)=O)nn1 + Cl	chlorination of a saturated carbon	-31.3
CN(C)c1ccc(S(C)(=O)=O)nn1 + ClCl → CN(C)c1cc(Cl)c(S(C)(=O)=O)nn1 + Cl	chlorination of the aromatic ring	-25.0
CN(C)c1ccc(S(C)(=O)=O)nn1 + ClCl → CN(C)c1nnc(S(C)(=O)=O)cc1Cl + Cl	chlorination of the aromatic ring	-24.0
CN(C)c1ccc(S(C)(=O)=O)nn1 + O[N+](=O)[O-] → CN(C)c1nnc(S(C)(=O)=O)cc1[N+](=O)[O-] + O	nitration of the aromatic ring with nitric acid	-20.7